Relaxed molecules: calculated positions (Å); atoms in the order of the SMILES, hydrogens last

C1: at (-2.338, 2.134, 0.526)
C2: at (-1.237, 2.053, -0.524)
C3: at (-1.809, 1.632, -1.871)
C4: at (-0.072, 1.161, -0.075)
O5: at (0.438, 1.786, 1.086)
O6: at (0.939, 1.131, -1.070)
C7: at (-0.445, -0.290, 0.197)
Si8: at (0.970, -1.528, 0.374)
C9: at (0.268, -3.009, 1.275)
C10: at (2.388, -0.834, 1.385)
C11: at (1.599, -2.057, -1.299)
H12: at (-2.843, 1.173, 0.626)
H13: at (-3.086, 2.868, 0.225)
H14: at (-1.941, 2.420, 1.496)
H15: at (-0.796, 3.051, -0.629)
H16: at (-2.527, 2.376, -2.216)
H17: at (-2.339, 0.683, -1.791)
H18: at (-1.033, 1.525, -2.626)
H19: at (1.161, 1.243, 1.412)
H20: at (1.207, 2.043, -1.220)
H21: at (-1.060, -0.315, 1.098)
H22: at (-1.071, -0.662, -0.618)
H23: at (-0.074, -2.738, 2.275)
H24: at (1.015, -3.798, 1.380)
H25: at (-0.583, -3.431, 0.737)
H26: at (2.866, 0.008, 0.881)
H27: at (3.151, -1.602, 1.526)
H28: at (2.070, -0.518, 2.381)
H29: at (1.983, -1.201, -1.850)
H30: at (0.802, -2.512, -1.891)
H31: at (2.398, -2.794, -1.197)

Bonds of each atom but hydrogen, with their lengths:
C1: C2 1.524, H12 1.090, H13 1.090, H14 1.086
C2: C1 1.524, C3 1.523, C4 1.534, H15 1.096
C3: C2 1.523, H16 1.090, H17 1.090, H18 1.088
C4: C2 1.534, O5 1.414, O6 1.419, C7 1.523
O5: C4 1.414, H19 0.961
O6: C4 1.419, H20 0.962
C7: C4 1.523, Si8 1.888, H21 1.091, H22 1.093
Si8: C7 1.888, C9 1.870, C10 1.875, C11 1.864
C9: Si8 1.870, H23 1.091, H24 1.092, H25 1.092
C10: Si8 1.875, H26 1.092, H27 1.092, H28 1.092
C11: Si8 1.864, H29 1.088, H30 1.092, H31 1.092

SMILES: CC(C)C(O)(O)C[Si](C)(C)C

---

C1: at (2.055, 1.134, 0.909)
S2: at (2.007, -0.328, -0.141)
C3: at (0.642, -1.248, 0.636)
C4: at (1.192, -1.693, 1.965)
O5: at (0.868, -1.202, 3.020)
C6: at (-0.666, -0.476, 0.760)
C7: at (-1.140, 0.056, -0.540)
C8: at (-1.466, 1.297, -0.978)
C9: at (-1.838, 1.157, -2.355)
C10: at (-1.707, -0.158, -2.644)
O11: at (-1.284, -0.849, -1.549)
H12: at (2.089, 0.862, 1.963)
H13: at (2.969, 1.661, 0.648)
H14: at (1.203, 1.780, 0.715)
H15: at (0.524, -2.116, -0.014)
H16: at (1.977, -2.465, 1.909)
H17: at (-1.412, -1.146, 1.195)
H18: at (-0.545, 0.347, 1.460)
H19: at (-1.444, 2.200, -0.392)
H20: at (-2.157, 1.929, -3.032)
H21: at (-1.866, -0.739, -3.533)

Bonds of each atom but hydrogen, with their lengths:
C1: S2 1.801, H12 1.089, H13 1.087, H14 1.087
S2: C1 1.801, C3 1.820
C3: S2 1.820, C4 1.506, C6 1.524, H15 1.091
C4: C3 1.506, O5 1.208, H16 1.102
O5: C4 1.208
C6: C3 1.524, C7 1.482, H17 1.093, H18 1.087
C7: C6 1.482, C8 1.356, O11 1.363
C8: C7 1.356, C9 1.433, H19 1.077
C9: C8 1.433, C10 1.353, H20 1.075
C10: C9 1.353, O11 1.362, H21 1.074
O11: C7 1.363, C10 1.362

Double bond: C4=O5
Aromatic bonds: C7:C8, C7:O11, C8:C9, C9:C10, C10:O11

C3 [C@@H]: H15, C4, C6 clockwise seen from S2

SMILES: CS[C@@H](C=O)Cc1ccco1

---

C1: at (-0.707, -0.863, -2.791)
C2: at (0.223, -1.177, -1.636)
C3: at (-0.319, -0.720, -0.318)
O4: at (-1.384, -0.182, -0.144)
C5: at (0.546, -1.054, 0.906)
O6: at (1.120, -2.090, 1.033)
O7: at (0.485, -0.146, 1.938)
C8: at (0.541, 1.181, 1.575)
C9: at (0.031, 2.054, 2.669)
O10: at (0.977, 1.523, 0.513)
H11: at (-0.891, 0.206, -2.858)
H12: at (-1.669, -1.356, -2.661)
H13: at (-0.270, -1.199, -3.728)
H14: at (0.436, -2.245, -1.549)
H15: at (1.197, -0.694, -1.754)
H16: at (0.504, 1.784, 3.610)
H17: at (0.224, 3.092, 2.425)
H18: at (-1.040, 1.886, 2.771)

Bonds of each atom but hydrogen, with their lengths:
C1: C2 1.516, H11 1.087, H12 1.089, H13 1.087
C2: C1 1.516, C3 1.497, H14 1.093, H15 1.094
C3: C2 1.497, O4 1.206, C5 1.536
O4: C3 1.206
C5: C3 1.536, O6 1.191, O7 1.376
O6: C5 1.191
O7: C5 1.376, C8 1.377
C8: O7 1.377, C9 1.490, O10 1.198
C9: C8 1.490, H16 1.087, H17 1.084, H18 1.089
O10: C8 1.198

Double bonds: C3=O4, C5=O6, C8=O10

SMILES: CCC(=O)C(=O)OC(C)=O

---

N1: at (1.063, 2.838, 1.583)
C2: at (0.949, 2.379, 0.400)
C3: at (0.412, 1.029, 0.151)
C4: at (0.301, 0.568, -1.160)
C5: at (-0.202, -0.700, -1.422)
C6: at (-0.587, -1.484, -0.349)
N7: at (-1.119, -2.828, -0.613)
O8: at (-1.466, -3.498, 0.348)
O9: at (-1.181, -3.193, -1.778)
C10: at (-0.488, -1.054, 0.968)
C11: at (0.017, 0.212, 1.214)
H12: at (1.449, 3.779, 1.567)
H13: at (1.234, 2.944, -0.490)
H14: at (0.608, 1.203, -1.979)
H15: at (-0.299, -1.080, -2.427)
H16: at (-0.802, -1.706, 1.766)
H17: at (0.111, 0.588, 2.221)

Bonds of each atom but hydrogen, with their lengths:
N1: C2 1.274, H12 1.017
C2: N1 1.274, C3 1.474, H13 1.092
C3: C2 1.474, C4 1.394, C11 1.398
C4: C3 1.394, C5 1.389, H14 1.081
C5: C4 1.389, C6 1.384, H15 1.079
C6: C5 1.384, N7 1.469, C10 1.389
N7: C6 1.469, O8 1.222, O9 1.222
O8: N7 1.222
O9: N7 1.222
C10: C6 1.389, C11 1.385, H16 1.077
C11: C3 1.398, C10 1.385, H17 1.079

Double bonds: N1=C2, N7=O8
Aromatic bonds: C3:C4, C3:C11, C4:C5, C5:C6, C6:C10, C10:C11

SMILES: N=Cc1ccc([N+](=O)[O-])cc1